Distorted molecules, calculated positions (Å), displacements from the relaxed shape (Å), forces (kcal/mol/Å, ±0.2) and work on the way back, half of force times distance (kcal/mol). Atoms in the order of the SMILES, hydrogens last

**C=C(C)C[C@H](F)[Si](C)(C)C**

{"atoms": ["C", "C", "C", "C", "C", "F", "Si", "C", "C", "C", "H", "H", "H", "H", "H", "H", "H", "H", "H", "H", "H", "H", "H", "H", "H", "H", "H"],
 "positions": [[-1.553, 2.05, -0.911], [-0.494, 1.491, -1.557], [-0.825, 0.709, -2.591], [0.886, 1.5, -0.709], [1.469, 0.277, -0.124], [1.835, -0.68, -1.364], [0.305, -0.811, 0.977], [1.461, -2.229, 1.902], [-0.377, 0.14, 2.335], [-1.081, -1.649, 0.232], [-1.497, 2.642, 0.126], [-2.535, 2.029, -1.304], [-0.421, -0.432, -2.389], [-1.663, 0.723, -3.062], [0.039, 0.992, -3.39], [1.591, 1.936, -1.529], [0.831, 2.093, 0.045], [2.3, 0.52, 0.351], [2.311, -1.717, 2.3], [0.894, -2.857, 2.245], [1.805, -2.758, 0.875], [0.58, 0.829, 2.886], [-0.84, -0.296, 3.11], [-1.034, 1.037, 2.072], [-1.714, -2.327, 0.74], [-0.792, -2.297, -0.671], [-1.915, -0.835, -0.344]],
 "displacements": [[0.009, -0.03, -0.057], [0.023, 0.056, -0.179], [-0.196, 0.059, 0.06], [0.049, 0.003, 0.014], [0.08, 0.096, 0.069], [0.084, -0.034, -0.079], [-0.014, 0.046, -0.015], [0.015, -0.057, 0.216], [-0.093, -0.133, -0.017], [0.026, 0.01, 0.133], [-0.027, -0.018, 0.071], [0.0, -0.021, 0.024], [-0.031, -0.032, 0.098], [-0.03, 0.0, 0.004], [-0.044, -0.028, -0.001], [0.025, 0.041, -0.092], [0.033, -0.099, -0.074], [-0.03, 0.112, 0.031], [0.028, 0.014, 0.072], [-0.018, -0.028, -0.128], [-0.05, 0.029, -0.008], [0.037, 0.033, 0.053], [-0.036, 0.002, -0.013], [-0.055, 0.019, 0.109], [-0.07, -0.005, -0.04], [-0.04, -0.038, 0.067], [-0.105, 0.084, -0.064]],
 "forces": [[32.0, 44.8, 65.8], [-12.7, 69.8, 202.0], [224.2, -135.6, -95.1], [-1.3, -54.6, -198.8], [-101.8, -87.4, -98.3], [-8.8, 40.1, 60.4], [56.4, -42.2, 37.2], [110.0, 164.4, -220.0], [70.4, 158.7, -4.8], [-63.7, 20.4, -129.0], [4.4, -30.4, -56.7], [-18.3, -2.3, -12.5], [-30.3, 57.3, -11.0], [-125.8, 8.2, -52.6], [-42.1, -18.8, 18.6], [-11.2, -14.3, 39.8], [-18.2, 102.3, 103.4], [93.9, 14.4, 42.0], [5.3, -9.9, 22.4], [-129.3, -149.3, 116.3], [-4.3, 23.7, 49.2], [-55.0, -48.3, -31.8], [-33.9, -47.9, 60.5], [13.8, -28.5, -2.6], [-9.5, -8.6, 30.7], [-0.6, 22.1, 23.4], [56.5, -48.1, 41.5]],
 "work": [[2.4], [16.3], [28.8], [1.5], [11.7], [3.4], [1.6], [27.6], [13.8], [9.3], [1.8], [0.1], [1.0], [-1.8], [-1.2], [2.3], [9.2], [0.0], [-0.8], [4.2], [-0.3], [2.7], [-0.2], [0.8], [0.3], [-0.4], [6.3]]}

Sum of the work: 140.4 kcal/mol. Energy above the relaxed shape: 146.7 kcal/mol

**C=C[C@H](OC(=O)Cc1ccc(F)cc1)C(F)(F)F**

{"atoms": ["C", "C", "C", "O", "C", "O", "C", "C", "C", "C", "C", "F", "C", "C", "C", "F", "F", "F", "H", "H", "H", "H", "H", "H", "H", "H", "H", "H"],
 "positions": [[0.281, 2.876, -1.386], [1.017, 1.683, -1.439], [0.36, 0.597, -2.338], [0.029, -0.526, -1.514], [-1.224, -0.511, -1.0], [-2.054, 0.307, -1.287], [-1.391, -1.621, 0.005], [-0.788, -1.193, 1.322], [0.534, -1.502, 1.634], [1.103, -1.073, 2.828], [0.326, -0.329, 3.697], [0.868, 0.086, 4.854], [-0.987, 0.0, 3.418], [-1.539, -0.437, 2.22], [1.375, 0.066, -3.335], [1.73, 1.033, -4.182], [2.48, -0.379, -2.736], [0.87, -0.939, -4.051], [-0.647, 3.067, -1.906], [0.679, 3.661, -0.76], [1.824, 1.501, -0.966], [-0.517, 0.919, -2.895], [-2.456, -1.81, 0.11], [-0.895, -2.516, -0.366], [1.127, -2.079, 0.938], [2.124, -1.308, 3.088], [-1.557, 0.585, 4.127], [-2.563, -0.183, 1.981]],
 "displacements": [[0.0, 0.0, 0.0], [0.11, -0.025, 0.064], [0.0, 0.0, 0.0], [0.0, 0.0, 0.0], [0.0, 0.0, 0.0], [0.0, 0.0, 0.0], [0.0, 0.0, 0.0], [0.0, 0.0, 0.0], [0.0, 0.0, 0.0], [0.0, 0.0, 0.0], [0.0, 0.0, 0.0], [0.0, 0.0, 0.0], [0.0, 0.0, 0.0], [0.0, 0.0, 0.0], [0.0, 0.0, 0.0], [0.0, 0.0, 0.0], [0.0, 0.0, 0.0], [0.0, 0.0, 0.0], [0.0, 0.0, 0.0], [0.0, 0.0, 0.0], [0.0, 0.0, 0.0], [0.0, 0.0, 0.0], [0.0, 0.0, 0.0], [0.0, 0.0, 0.0], [0.0, 0.0, 0.0], [0.0, 0.0, 0.0], [0.0, 0.0, 0.0], [0.0, 0.0, 0.0]],
 "forces": [[57.6, -52.2, 14.9], [-215.1, 76.3, -112.1], [33.2, 5.0, 23.0], [-3.3, -2.2, -1.5], [1.4, -0.6, -0.3], [-0.8, 0.7, -0.3], [0.1, -0.4, -0.1], [-0.8, -0.1, 0.0], [0.5, 0.2, 0.3], [-0.4, 0.1, -0.1], [0.2, -0.2, -0.1], [-0.2, 0.1, -0.1], [-0.1, 0.5, 0.7], [0.3, 0.2, 0.0], [-3.0, -1.2, -1.4], [0.1, 0.0, 0.1], [0.7, -0.2, 0.4], [0.1, -1.3, -1.5], [3.1, -7.7, -1.5], [-3.2, 4.5, 0.0], [127.0, -28.0, 74.6], [2.4, 7.1, 5.2], [0.2, -0.1, 0.1], [-0.3, 0.3, 0.1], [-0.1, -0.1, -0.1], [0.1, -0.1, 0.0], [0.3, -0.3, -0.4], [0.0, -0.1, -0.1]],
 "work": [[0.0], [16.4], [0.0], [0.0], [0.0], [0.0], [0.0], [0.0], [0.0], [0.0], [0.0], [0.0], [0.0], [0.0], [0.0], [0.0], [0.0], [0.0], [0.0], [0.0], [0.0], [0.0], [0.0], [0.0], [0.0], [0.0], [0.0], [0.0]]}

Sum of the work: 16.4 kcal/mol. Energy above the relaxed shape: 15.3 kcal/mol

**C=CCN/C=C/COC**

{"atoms": ["C", "C", "C", "N", "C", "C", "C", "O", "C", "H", "H", "H", "H", "H", "H", "H", "H", "H", "H", "H", "H", "H"],
 "positions": [[-1.769, 3.571, 1.48], [-1.419, 2.38, 1.618], [-1.084, 1.407, 0.503], [0.327, 0.999, 0.857], [0.991, 0.025, -0.028], [0.348, -0.623, -1.073], [0.991, -1.564, -1.897], [0.567, -2.955, -1.702], [1.088, -3.359, -0.389], [-2.115, 4.163, 2.279], [-1.853, 4.114, 0.347], [-1.46, 1.899, 2.701], [-1.025, 2.076, -0.374], [-1.667, 0.642, 0.397], [1.08, 1.608, 1.304], [2.0, 0.013, 0.122], [-0.667, -0.431, -1.311], [0.965, -1.371, -2.996], [2.013, -1.554, -1.632], [0.579, -4.483, -0.245], [1.958, -3.495, -0.283], [0.468, -2.836, 0.297]],
 "displacements": [[0.007, -0.06, 0.02], [0.021, 0.023, -0.039], [-0.083, -0.031, -0.061], [-0.003, 0.065, 0.015], [0.076, -0.029, 0.02], [0.035, -0.035, -0.012], [-0.046, 0.033, -0.006], [0.001, -0.028, 0.006], [0.181, 0.082, 0.053], [-0.02, -0.099, 0.002], [-0.107, 0.044, -0.125], [0.011, -0.035, 0.046], [0.026, 0.127, 0.031], [0.008, 0.063, -0.115], [0.122, -0.022, 0.096], [0.037, 0.149, -0.03], [0.066, -0.008, -0.026], [0.068, 0.027, -0.044], [-0.099, 0.0, 0.041], [0.055, -0.026, 0.151], [-0.037, -0.033, 0.026], [-0.001, 0.017, -0.071]],
 "forces": [[-40.2, 145.8, -104.9], [6.5, -163.7, 62.7], [145.1, 158.4, 40.2], [45.5, -51.7, -33.5], [-118.9, 37.9, -17.4], [1.3, 58.9, 65.3], [28.5, -54.7, -48.8], [30.3, 11.9, 19.1], [-365.1, -59.5, -60.8], [-2.3, 17.2, 17.4], [7.8, -36.9, 74.6], [5.8, 23.0, -52.1], [-8.0, -17.6, -5.7], [-75.2, -104.2, -10.0], [-55.4, -13.9, -22.2], [57.9, -13.6, 9.3], [-21.0, 7.1, 5.5], [-10.6, -3.6, 18.2], [36.7, 1.0, 0.9], [32.5, 58.5, -11.8], [284.3, -19.9, 27.8], [14.4, 19.6, 26.3]],
 "work": [[5.6], [3.0], [9.7], [2.0], [5.2], [1.4], [1.4], [0.1], [37.1], [0.8], [5.9], [1.6], [1.3], [3.0], [4.3], [0.1], [0.8], [0.8], [1.8], [0.8], [4.6], [0.8]]}

Sum of the work: 92.0 kcal/mol. Energy above the relaxed shape: 88.9 kcal/mol

**C=C[C@H]([SiH3])C[C@H](C=C)C1CC1**

{"atoms": ["C", "C", "C", "Si", "C", "C", "C", "C", "C", "C", "C", "H", "H", "H", "H", "H", "H", "H", "H", "H", "H", "H", "H", "H", "H", "H", "H", "H", "H"],
 "positions": [[2.092, 1.554, 0.427], [2.117, 0.381, 0.987], [1.497, -0.882, 0.456], [2.871, -1.947, -0.309], [0.402, -0.665, -0.555], [-0.849, -0.014, 0.022], [-1.531, -0.871, 1.064], [-1.617, -0.605, 2.35], [-1.858, 0.348, -1.095], [-1.689, 1.616, -1.811], [-2.821, 1.399, -0.881], [2.651, 2.432, 0.887], [1.619, 1.767, -0.511], [2.703, 0.259, 1.932], [1.135, -1.454, 1.282], [3.96, -2.12, 0.649], [3.357, -1.276, -1.552], [2.313, -3.257, -0.686], [0.753, -0.081, -1.388], [0.071, -1.638, -1.018], [-0.583, 0.974, 0.529], [-1.873, -1.817, 0.677], [-1.241, 0.353, 2.788], [-2.089, -1.29, 3.048], [-2.179, -0.511, -1.685], [-1.905, 1.645, -2.878], [-0.854, 2.298, -1.501], [-3.854, 1.323, -1.266], [-2.837, 1.947, 0.108]],
 "displacements": [[-0.033, -0.02, 0.0], [-0.029, 0.017, -0.003], [-0.02, 0.003, 0.009], [-0.009, -0.01, 0.01], [0.009, -0.006, 0.011], [0.011, -0.015, -0.005], [-0.023, 0.019, 0.02], [0.018, -0.01, 0.013], [-0.024, 0.0, -0.018], [-0.019, -0.035, -0.006], [0.006, -0.049, -0.021], [0.003, 0.029, 0.006], [0.026, -0.006, -0.018], [-0.001, 0.02, 0.019], [0.012, 0.01, -0.007], [-0.031, 0.002, 0.011], [-0.034, -0.011, -0.021], [-0.03, 0.005, 0.008], [0.001, -0.033, 0.011], [-0.027, -0.019, -0.017], [-0.017, 0.045, 0.005], [0.021, 0.018, 0.005], [0.017, 0.015, 0.053], [0.031, -0.019, 0.022], [-0.01, -0.016, -0.015], [-0.026, -0.036, -0.015], [0.017, -0.004, -0.022], [-0.04, -0.018, 0.019], [-0.044, -0.011, 0.017]],
 "forces": [[27.5, 73.6, 0.7], [14.1, -46.1, 38.2], [23.5, 4.2, -11.5], [-8.2, 10.0, -7.6], [-24.0, -23.9, -8.9], [-21.9, 39.1, 12.2], [19.9, -0.7, -27.2], [1.1, 24.5, 33.1], [35.2, -55.5, 15.7], [29.3, 38.2, -22.7], [-57.2, 44.5, 41.8], [-19.2, -30.2, -14.2], [-7.3, -0.5, -6.2], [-14.2, 2.3, -19.0], [-9.6, -9.9, 16.3], [6.1, -1.3, 3.0], [-0.4, -2.8, 6.2], [0.0, -2.7, 0.4], [4.5, 9.0, -8.1], [9.1, 14.9, 10.8], [-3.5, -26.3, -14.0], [-6.9, -7.4, 0.6], [-6.9, -21.6, -12.4], [1.3, 1.9, -3.4], [1.2, 3.2, 2.3], [1.8, 0.3, 6.8], [-21.8, -17.7, -5.9], [19.3, -2.2, 0.3], [7.2, -17.1, -27.5]],
 "work": [[1.2], [0.7], [0.3], [0.1], [0.1], [0.4], [0.5], [-0.1], [0.6], [0.9], [1.7], [0.5], [0.0], [0.2], [0.2], [0.1], [0.0], [0.0], [0.2], [0.4], [0.6], [0.1], [0.5], [0.0], [0.0], [0.1], [0.1], [0.4], [0.3]]}

Sum of the work: 10.0 kcal/mol. Energy above the relaxed shape: 10.1 kcal/mol